Conformers (calculated, isolated molecules, atoms numbered as in the SMILES, hydrogens last, ±0.4 kJ/mol)

**CO[C@H](N)C(=O)NCc1ccncc1**

{"conformer": "1", "shape": "C1-O2-C3-N4 52°; O2-C3-N4-H19 -141°; O2-C3-C5-O6 146°; C3-C5-N7-C8 174°; C5-N7-C8-C9 -88°; hydrogen bond N4-H···O6 2.16 Å", "relative_energy_kj_per_mol": 0.0}
{"conformer": "2", "shape": "C1-O2-C3-N4 -67°; O2-C3-N4-H19 -69°; O2-C3-C5-O6 174°; C3-C5-N7-C8 177°; C5-N7-C8-C9 -90°", "relative_energy_kj_per_mol": 0.9}
{"conformer": "3", "shape": "C1-O2-C3-N4 -67°; O2-C3-N4-H19 -70°; O2-C3-C5-O6 176°; C3-C5-N7-C8 -178°; C5-N7-C8-C9 92°", "relative_energy_kj_per_mol": 1.2}
{"conformer": "4", "shape": "C1-O2-C3-N4 -65°; O2-C3-N4-H19 -88°; O2-C3-C5-O6 155°; C3-C5-N7-C8 178°; C5-N7-C8-C9 -103°", "relative_energy_kj_per_mol": 2.8}
{"conformer": "5", "shape": "C1-O2-C3-N4 -156°; O2-C3-N4-H19 66°; O2-C3-C5-O6 -32°; C3-C5-N7-C8 179°; C5-N7-C8-C9 94°", "relative_energy_kj_per_mol": 5.2}

**COC[C@H](N)C(=O)NCC(F)F**

{"conformer": "1", "shape": "C1-O2-C3-C4 178°; O2-C3-C4-N5 -60°; C3-C4-N5-H19 40°; C3-C4-C6-O7 -69°; C4-C6-N8-C9 -175°", "relative_energy_kj_per_mol": 0.0}
{"conformer": "2", "shape": "C1-O2-C3-C4 180°; O2-C3-C4-N5 -59°; C3-C4-N5-H19 67°; C3-C4-C6-O7 -32°; C4-C6-N8-C9 179°", "relative_energy_kj_per_mol": 2.3}
{"conformer": "3", "shape": "C1-O2-C3-C4 176°; O2-C3-C4-N5 53°; C3-C4-N5-H19 -33°; C3-C4-C6-O7 -45°; C4-C6-N8-C9 175°; hydrogen bond N8-H···N5 2.12 Å", "relative_energy_kj_per_mol": 5.5}
{"conformer": "4", "shape": "C1-O2-C3-C4 172°; O2-C3-C4-N5 53°; C3-C4-N5-H19 -34°; C3-C4-C6-O7 -44°; C4-C6-N8-C9 -178°; hydrogen bond N8-H···N5 2.12 Å", "relative_energy_kj_per_mol": 6.1}
{"conformer": "5", "shape": "C1-O2-C3-C4 -77°; O2-C3-C4-N5 -58°; C3-C4-N5-H19 37°; C3-C4-C6-O7 -75°; C4-C6-N8-C9 -170°", "relative_energy_kj_per_mol": 7.9}

**COC[C@H](N)C(=O)NCCC(=O)O**

{"conformer": "1", "shape": "C1-O2-C3-C4 -179°; O2-C3-C4-N5 -60°; C3-C4-N5-H20 67°; C3-C4-C6-O7 -39°; C4-C6-N8-C9 173°", "relative_energy_kj_per_mol": 0.0}
{"conformer": "2", "shape": "C1-O2-C3-C4 -180°; O2-C3-C4-N5 -59°; C3-C4-N5-H20 -49°; C3-C4-C6-O7 -40°; C4-C6-N8-C9 176°", "relative_energy_kj_per_mol": 0.0}
{"conformer": "3", "shape": "C1-O2-C3-C4 -75°; O2-C3-C4-N5 -57°; C3-C4-N5-H20 156°; C3-C4-C6-O7 -71°; C4-C6-N8-C9 -174°", "relative_energy_kj_per_mol": 0.2}
{"conformer": "4", "shape": "C1-O2-C3-C4 84°; O2-C3-C4-N5 46°; C3-C4-N5-H20 88°; C3-C4-C6-O7 -48°; C4-C6-N8-C9 175°; hydrogen bond N5-H···O2 2.30 Å", "relative_energy_kj_per_mol": 1.3}
{"conformer": "5", "shape": "C1-O2-C3-C4 -180°; O2-C3-C4-N5 -165°; C3-C4-N5-H20 -60°; C3-C4-C6-O7 146°; C4-C6-N8-C9 -174°; hydrogen bond N8-H···O2 1.99 Å", "relative_energy_kj_per_mol": 4.9}

**COC[C@H](N)C(=O)NCP(C)C**

{"conformer": "1", "shape": "C1-O2-C3-C4 172°; O2-C3-C4-N5 54°; C3-C4-N5-H19 -31°; C3-C4-C6-O7 -47°; C4-C6-N8-C9 -177°; hydrogen bond N8-H···N5 2.12 Å", "relative_energy_kj_per_mol": 0.0}
{"conformer": "2", "shape": "C1-O2-C3-C4 180°; O2-C3-C4-N5 -60°; C3-C4-N5-H19 158°; C3-C4-C6-O7 -71°; C4-C6-N8-C9 -177°; hydrogen bond N8-H···N5 2.14 Å", "relative_energy_kj_per_mol": 2.5}
{"conformer": "3", "shape": "C1-O2-C3-C4 178°; O2-C3-C4-N5 -61°; C3-C4-N5-H19 42°; C3-C4-C6-O7 -73°; C4-C6-N8-C9 179°; hydrogen bond N8-H···N5 2.14 Å", "relative_energy_kj_per_mol": 6.3}
{"conformer": "4", "shape": "C1-O2-C3-C4 -80°; O2-C3-C4-N5 -56°; C3-C4-N5-H19 73°; C3-C4-C6-O7 -38°; C4-C6-N8-C9 -180°; hydrogen bond N8-H···N5 2.14 Å", "relative_energy_kj_per_mol": 11.7}

**COC[C@H](N)C(=O)NCc1ccc(Cl)cc1**

{"conformer": "1", "shape": "C1-O2-C3-C4 78°; O2-C3-C4-N5 45°; C3-C4-N5-H23 -23°; C3-C4-C6-O7 -46°; C4-C6-N8-C9 -174°; hydrogen bond N5-H···O2 2.26 Å; hydrogen bond N8-H···N5 2.12 Å", "relative_energy_kj_per_mol": 0.0}
{"conformer": "2", "shape": "C1-O2-C3-C4 180°; O2-C3-C4-N5 -60°; C3-C4-N5-H23 158°; C3-C4-C6-O7 -74°; C4-C6-N8-C9 -179°; hydrogen bond N8-H···N5 2.15 Å", "relative_energy_kj_per_mol": 0.1}
{"conformer": "3", "shape": "C1-O2-C3-C4 -77°; O2-C3-C4-N5 -57°; C3-C4-N5-H23 155°; C3-C4-C6-O7 -72°; C4-C6-N8-C9 -175°", "relative_energy_kj_per_mol": 2.0}
{"conformer": "4", "shape": "C1-O2-C3-C4 -77°; O2-C3-C4-N5 -56°; C3-C4-N5-H23 156°; C3-C4-C6-O7 -73°; C4-C6-N8-C9 -173°", "relative_energy_kj_per_mol": 2.2}
{"conformer": "5", "shape": "C1-O2-C3-C4 -179°; O2-C3-C4-N5 -59°; C3-C4-N5-H23 67°; C3-C4-C6-O7 -36°; C4-C6-N8-C9 176°", "relative_energy_kj_per_mol": 2.3}

**COC[C@H](N)C(=O)NCc1ccc(OC)cc1**

{"conformer": "1", "shape": "C1-O2-C3-C4 78°; O2-C3-C4-N5 44°; C3-C4-N5-H24 -23°; C3-C4-C6-O7 -47°; C4-C6-N8-C9 -173°; hydrogen bond N5-H···O2 2.26 Å; hydrogen bond N8-H···N5 2.13 Å", "relative_energy_kj_per_mol": 0.0}
{"conformer": "2", "shape": "C1-O2-C3-C4 -75°; O2-C3-C4-N5 -56°; C3-C4-N5-H24 155°; C3-C4-C6-O7 -71°; C4-C6-N8-C9 -172°", "relative_energy_kj_per_mol": 2.0}
{"conformer": "3", "shape": "C1-O2-C3-C4 177°; O2-C3-C4-N5 -61°; C3-C4-N5-H24 160°; C3-C4-C6-O7 -73°; C4-C6-N8-C9 -178°", "relative_energy_kj_per_mol": 2.5}
{"conformer": "4", "shape": "C1-O2-C3-C4 -177°; O2-C3-C4-N5 -58°; C3-C4-N5-H24 -49°; C3-C4-C6-O7 -34°; C4-C6-N8-C9 177°", "relative_energy_kj_per_mol": 6.3}
{"conformer": "5", "shape": "C1-O2-C3-C4 -179°; O2-C3-C4-N5 -165°; C3-C4-N5-H24 173°; C3-C4-C6-O7 132°; C4-C6-N8-C9 -177°; hydrogen bond N8-H···O2 2.02 Å", "relative_energy_kj_per_mol": 9.0}